# Calculated reaction thermochemistry (gas phase, 298.15 K, machine-learned potential, ±3 kJ/mol)

{"reaction": "COC1CCCCCS1 + chlorine, ClCl -> COC1CCC(Cl)CCS1 + hydrogen chloride, Cl", "type": "chlorination of a saturated carbon", "reaction_enthalpy_kj_per_mol": -134, "gibbs_energy_of_reaction_kj_per_mol": -130}
{"reaction": "CC(=O)OC(CS(C)(=O)=O)OC(C)=O + methane, C -> CC(=O)OC(C)OC(C)=O + dimethyl sulfone, CS(C)(=O)=O", "type": "exchange of groups with methane", "reaction_enthalpy_kj_per_mol": 1, "gibbs_energy_of_reaction_kj_per_mol": -9}
{"reaction": "CC(C)C1CC1c1ccc([N+](=O)[O-])cc1 + chlorine, ClCl -> CC(CCl)C1CC1c1ccc([N+](=O)[O-])cc1 + hydrogen chloride, Cl", "type": "chlorination of a saturated carbon", "reaction_enthalpy_kj_per_mol": -119, "gibbs_energy_of_reaction_kj_per_mol": -115}
{"reaction": "CSc1cccc2cc(C(=O)O)[nH]c12 + nitric acid, O[N+](=O)[O-] -> CSc1c([N+](=O)[O-])ccc2cc(C(=O)O)[nH]c12 + water, O", "type": "nitration of the aromatic ring with nitric acid", "reaction_enthalpy_kj_per_mol": -111, "gibbs_energy_of_reaction_kj_per_mol": -104}
{"reaction": "CC(=O)c1cccc(C=CCC(=O)O)c1 + hydrogen bromide, Br -> CC(=O)c1cccc(CC(Br)CC(=O)O)c1", "type": "addition of hydrogen bromide to the C=C bond", "reaction_enthalpy_kj_per_mol": -66, "gibbs_energy_of_reaction_kj_per_mol": -17}
{"reaction": "CC(=O)Nc1ncccn1 + chlorine, ClCl -> O=C(CCl)Nc1ncccn1 + hydrogen chloride, Cl", "type": "chlorination of a saturated carbon", "reaction_enthalpy_kj_per_mol": -99, "gibbs_energy_of_reaction_kj_per_mol": -96}